## Computed reaction energies (gas phase, 298.15 K, from a machine-learned potential, ±2 kJ/mol)

reaction,reaction enthalpy (kJ/mol)
COC1(O)CC1C(N)=O → NC(=O)C1CC1=O + CO,102.7
NC(=O)C1CC1(O)O → NC(=O)C1CC1=O + O,83.3
COC1(O)CC1N → NC1CC1=O + CO,98.1
NC1CC1(O)O → NC1CC1=O + O,77.4
NCC1(Cl)CC1=O + Cl → NCC1CC1=O + ClCl,117.9
NCC1CC1=NO + O → NCC1CC1=O + NO,53.8
Nc1ccc(C2CC2O)cc1 → Nc1ccc(C2CC2=O)cc1 + [H][H],120.9
Nc1ccc(C2CC2=NO)cc1 + O → Nc1ccc(C2CC2=O)cc1 + NO,52.0
CC1CC1=O + O=C=O → O=C(O)CC1CC1=O,31.6
CN=C1CC1CC(=O)O + O → O=C(O)CC1CC1=O + CN,24.4
ON=C1CC1B(O)O + O → O=C1CC1B(O)O + NO,49.1
CN=C1CC1B(O)O + O → O=C1CC1B(O)O + CN,18.5